# Bond lengths and angles, calculated (gas phase, atoms numbered as in the SMILES, hydrogens last)

## CO/C(O)=C/C(=O)CC=O

{"bond": "C1-O2", "length_angstrom": 1.426}
{"bond": "O2-C3", "length_angstrom": 1.319}
{"bond": "C3-O4", "length_angstrom": 1.300}
{"bond": "C3=C5", "length_angstrom": 1.382}
{"bond": "C5-C6", "length_angstrom": 1.422}
{"bond": "C6=O7", "length_angstrom": 1.249}
{"bond": "C6-C8", "length_angstrom": 1.509}
{"bond": "C8-C9", "length_angstrom": 1.513}
{"bond": "C9=O10", "length_angstrom": 1.205}

{"angle": "C1-O2-C3", "value_degrees": 117.5}
{"angle": "O2-C3-O4", "value_degrees": 111.6}
{"angle": "O2-C3-C5", "value_degrees": 125.9}
{"angle": "O4-C3-C5", "value_degrees": 122.5}
{"angle": "C3-C5-C6", "value_degrees": 118.1}
{"angle": "C5-C6-O7", "value_degrees": 123.3}
{"angle": "C5-C6-C8", "value_degrees": 119.0}
{"angle": "O7-C6-C8", "value_degrees": 117.7}
{"angle": "C6-C8-C9", "value_degrees": 110.4}
{"angle": "C8-C9-O10", "value_degrees": 123.1}

## CO/C(O)=C\C(=O)CC=O

{"bond": "C1-O2", "length_angstrom": 1.436}
{"bond": "O2-C3", "length_angstrom": 1.321}
{"bond": "C3-O4", "length_angstrom": 1.345}
{"bond": "C3=C5", "length_angstrom": 1.354}
{"bond": "C5-C6", "length_angstrom": 1.455}
{"bond": "C6=O7", "length_angstrom": 1.221}
{"bond": "C6-C8", "length_angstrom": 1.525}
{"bond": "C8-C9", "length_angstrom": 1.508}
{"bond": "C9=O10", "length_angstrom": 1.207}

{"angle": "C1-O2-C3", "value_degrees": 118.0}
{"angle": "O2-C3-O4", "value_degrees": 113.1}
{"angle": "O2-C3-C5", "value_degrees": 123.4}
{"angle": "O4-C3-C5", "value_degrees": 123.5}
{"angle": "C3-C5-C6", "value_degrees": 127.4}
{"angle": "C5-C6-O7", "value_degrees": 120.1}
{"angle": "C5-C6-C8", "value_degrees": 120.7}
{"angle": "O7-C6-C8", "value_degrees": 119.2}
{"angle": "C6-C8-C9", "value_degrees": 109.9}
{"angle": "C8-C9-O10", "value_degrees": 124.7}

## CO/C(O)=C\C(=O)CCC#N

{"bond": "C1-O2", "length_angstrom": 1.438}
{"bond": "O2-C3", "length_angstrom": 1.323}
{"bond": "C3-O4", "length_angstrom": 1.344}
{"bond": "C3=C5", "length_angstrom": 1.355}
{"bond": "C5-C6", "length_angstrom": 1.452}
{"bond": "C6=O7", "length_angstrom": 1.224}
{"bond": "C6-C8", "length_angstrom": 1.520}
{"bond": "C8-C9", "length_angstrom": 1.536}
{"bond": "C9-C10", "length_angstrom": 1.464}
{"bond": "C10#N11", "length_angstrom": 1.156}

{"angle": "C1-O2-C3", "value_degrees": 117.6}
{"angle": "O2-C3-O4", "value_degrees": 112.8}
{"angle": "O2-C3-C5", "value_degrees": 124.3}
{"angle": "O4-C3-C5", "value_degrees": 122.8}
{"angle": "C3-C5-C6", "value_degrees": 128.7}
{"angle": "C5-C6-O7", "value_degrees": 119.9}
{"angle": "C5-C6-C8", "value_degrees": 122.0}
{"angle": "O7-C6-C8", "value_degrees": 118.0}
{"angle": "C6-C8-C9", "value_degrees": 110.2}
{"angle": "C8-C9-C10", "value_degrees": 113.2}
{"angle": "C9-C10-N11", "value_degrees": 179.3}

## CO/C(O)=C/C(=O)CCCO

{"bond": "C1-O2", "length_angstrom": 1.435}
{"bond": "O2-C3", "length_angstrom": 1.320}
{"bond": "C3-O4", "length_angstrom": 1.300}
{"bond": "C3=C5", "length_angstrom": 1.380}
{"bond": "C5-C6", "length_angstrom": 1.413}
{"bond": "C6=O7", "length_angstrom": 1.262}
{"bond": "C6-C8", "length_angstrom": 1.511}
{"bond": "C8-C9", "length_angstrom": 1.522}
{"bond": "C9-C10", "length_angstrom": 1.519}
{"bond": "C10-O11", "length_angstrom": 1.417}

{"angle": "C1-O2-C3", "value_degrees": 116.8}
{"angle": "O2-C3-O4", "value_degrees": 117.2}
{"angle": "O2-C3-C5", "value_degrees": 120.3}
{"angle": "O4-C3-C5", "value_degrees": 122.6}
{"angle": "C3-C5-C6", "value_degrees": 118.0}
{"angle": "C5-C6-O7", "value_degrees": 121.8}
{"angle": "C5-C6-C8", "value_degrees": 118.5}
{"angle": "O7-C6-C8", "value_degrees": 119.7}
{"angle": "C6-C8-C9", "value_degrees": 114.6}
{"angle": "C8-C9-C10", "value_degrees": 113.4}
{"angle": "C9-C10-O11", "value_degrees": 113.3}

## CO/C(O)=C\C(=O)CCCO

{"bond": "C1-O2", "length_angstrom": 1.433}
{"bond": "O2-C3", "length_angstrom": 1.327}
{"bond": "C3-O4", "length_angstrom": 1.347}
{"bond": "C3=C5", "length_angstrom": 1.352}
{"bond": "C5-C6", "length_angstrom": 1.455}
{"bond": "C6=O7", "length_angstrom": 1.227}
{"bond": "C6-C8", "length_angstrom": 1.516}
{"bond": "C8-C9", "length_angstrom": 1.524}
{"bond": "C9-C10", "length_angstrom": 1.520}
{"bond": "C10-O11", "length_angstrom": 1.415}

{"angle": "C1-O2-C3", "value_degrees": 118.2}
{"angle": "O2-C3-O4", "value_degrees": 113.0}
{"angle": "O2-C3-C5", "value_degrees": 124.0}
{"angle": "O4-C3-C5", "value_degrees": 123.1}
{"angle": "C3-C5-C6", "value_degrees": 128.3}
{"angle": "C5-C6-O7", "value_degrees": 118.5}
{"angle": "C5-C6-C8", "value_degrees": 120.4}
{"angle": "O7-C6-C8", "value_degrees": 121.0}
{"angle": "C6-C8-C9", "value_degrees": 113.7}
{"angle": "C8-C9-C10", "value_degrees": 113.8}
{"angle": "C9-C10-O11", "value_degrees": 113.7}

## CO/C(O)=C/C(C)=O

{"bond": "C1-O2", "length_angstrom": 1.424}
{"bond": "O2-C3", "length_angstrom": 1.323}
{"bond": "C3-O4", "length_angstrom": 1.301}
{"bond": "C3=C5", "length_angstrom": 1.379}
{"bond": "C5-C6", "length_angstrom": 1.429}
{"bond": "C6-C7", "length_angstrom": 1.503}
{"bond": "C6=O8", "length_angstrom": 1.248}

{"angle": "C1-O2-C3", "value_degrees": 117.2}
{"angle": "O2-C3-O4", "value_degrees": 111.5}
{"angle": "O2-C3-C5", "value_degrees": 125.9}
{"angle": "O4-C3-C5", "value_degrees": 122.6}
{"angle": "C3-C5-C6", "value_degrees": 118.3}
{"angle": "C5-C6-C7", "value_degrees": 118.8}
{"angle": "C5-C6-O8", "value_degrees": 122.4}
{"angle": "C7-C6-O8", "value_degrees": 118.8}